Enthalpies of isomers (computed, gas phase, 298.15 K):

**C13H14N2O3 (±3 kJ/mol)**

{"isomer": "CO/C(COC(C)=O)=N/Cc1ccc(C#N)cc1", "enthalpy_above_the_lowest_of_these_kj_per_mol": 0}
{"isomer": "N[C@H](Oc1ccccc1)C(=O)NCc1ccco1", "enthalpy_above_the_lowest_of_these_kj_per_mol": 7}
{"isomer": "N[C@H](C(=O)NCOc1ccccc1)c1ccco1", "enthalpy_above_the_lowest_of_these_kj_per_mol": 7}

**C15H12FNO (±1.2 kJ/mol)**

{"isomer": "O=C(/C=C/c1ccc(F)cc1)Cc1ccncc1", "enthalpy_above_the_lowest_of_these_kj_per_mol": 0}
{"isomer": "O=C(/C=C\\c1ccc(F)cc1)Cc1ccncc1", "enthalpy_above_the_lowest_of_these_kj_per_mol": 17}

**C9H8BrCl (±0.9 kJ/mol)**

{"isomer": "Clc1ccc(/C=C/CBr)cc1", "enthalpy_above_the_lowest_of_these_kj_per_mol": 0}
{"isomer": "Clc1ccc(/C=C\\CBr)cc1", "enthalpy_above_the_lowest_of_these_kj_per_mol": 5}

**C9H13NO2 (±0.9 kJ/mol)**

{"isomer": "CC(C)(C)[C@H]1C[C@@H](C#N)C(=O)O1", "enthalpy_above_the_lowest_of_these_kj_per_mol": 0}
{"isomer": "CC(C)(C)[C@H]1C[C@H](C#N)C(=O)O1", "enthalpy_above_the_lowest_of_these_kj_per_mol": 1}

**C6H9NO3S (±0.9 kJ/mol)**

{"isomer": "C=C[C@H](CO)S/C=C\\[N+](=O)[O-]", "enthalpy_above_the_lowest_of_these_kj_per_mol": 0}
{"isomer": "C=C[C@H](CO)S/C=C/[N+](=O)[O-]", "enthalpy_above_the_lowest_of_these_kj_per_mol": 2}

**C8H12NO2PS (±2 kJ/mol)**

{"isomer": "CP(C)c1ccccc1S(N)(=O)=O", "enthalpy_above_the_lowest_of_these_kj_per_mol": 0}
{"isomer": "CP(C)c1cccc(S(N)(=O)=O)c1", "enthalpy_above_the_lowest_of_these_kj_per_mol": 5}